## Conformers, calculated (isolated molecules, atoms numbered as in the SMILES, hydrogens last, machine-learned potential, ±0.4 kJ/mol)

### CC(=O)N[C@@H](CF)C(=O)O

{"conformer": "1", "shape": "C1-C2-N4-C5 -177°; C2-N4-C5-C6 159°; N4-C5-C6-F7 46°; N4-C5-C8-O9 -125°; C5-C8-O10-H18 2°; hydrogen bond O10-H···O3 1.75 Å", "energy_above_the_lowest_kj_per_mol": 0.0}
{"conformer": "2", "shape": "C1-C2-N4-C5 167°; C2-N4-C5-C6 152°; N4-C5-C6-F7 61°; N4-C5-C8-O9 -4°; C5-C8-O10-H18 -180°", "energy_above_the_lowest_kj_per_mol": 0.8}
{"conformer": "3", "shape": "C1-C2-N4-C5 171°; C2-N4-C5-C6 152°; N4-C5-C6-F7 57°; N4-C5-C8-O9 -179°; C5-C8-O10-H18 179°", "energy_above_the_lowest_kj_per_mol": 3.8}
{"conformer": "4", "shape": "C1-C2-N4-C5 175°; C2-N4-C5-C6 82°; N4-C5-C6-F7 -175°; N4-C5-C8-O9 -19°; C5-C8-O10-H18 177°", "energy_above_the_lowest_kj_per_mol": 5.3}
{"conformer": "5", "shape": "C1-C2-N4-C5 178°; C2-N4-C5-C6 82°; N4-C5-C6-F7 -177°; N4-C5-C8-O9 -22°; C5-C8-O10-H18 177°", "energy_above_the_lowest_kj_per_mol": 5.3}

### C=C(/C=C/N)C(=O)OC

{"conformer": "1", "shape": "C1-C2-C3-C4 179°; C3-C4-N5-H14 -153°; C1-C2-C6-O7 163°; C2-C6-O8-C9 178°", "energy_above_the_lowest_kj_per_mol": 0.0}
{"conformer": "2", "shape": "C1-C2-C3-C4 31°; C3-C4-N5-H14 -147°; C1-C2-C6-O7 172°; C2-C6-O8-C9 179°", "energy_above_the_lowest_kj_per_mol": 3.6}
{"conformer": "3", "shape": "C1-C2-C3-C4 34°; C3-C4-N5-H14 -15°; C1-C2-C6-O7 -2°; C2-C6-O8-C9 -179°", "energy_above_the_lowest_kj_per_mol": 5.5}
{"conformer": "4", "shape": "C1-C2-C3-C4 -177°; C3-C4-N5-H14 -153°; C1-C2-C6-O7 18°; C2-C6-O8-C9 179°", "energy_above_the_lowest_kj_per_mol": 7.2}
{"conformer": "5", "shape": "C1-C2-C3-C4 34°; C3-C4-N5-H14 23°; C1-C2-C6-O7 -3°; C2-C6-O8-C9 -179°", "energy_above_the_lowest_kj_per_mol": 7.3}